Computed reaction thermochemistry (gas phase, 298.15 K, from a machine-learned potential, ±3 kJ/mol)

{"reaction": "CSC1CCCCC1N(C)C + ClCl (chlorine) = CSC1(Cl)CCCCC1N(C)C + Cl (hydrogen chloride)", "delta_h_kj_per_mol": -124}
{"reaction": "CSC1CCCCC1N(C)C + OO (hydrogen peroxide) = CN(C)C1CCCCC1S(C)=O + O (water)", "delta_h_kj_per_mol": -224}
{"reaction": "CSC1CCCCC1N(C)C + ClCl (chlorine) = CSC1CC(Cl)CCC1N(C)C + Cl (hydrogen chloride)", "delta_h_kj_per_mol": -134}